# Geometry of COC(=O)COC(=O)/C=C\C(F)F, C7H8F2O4 (computed, gas phase, Å, at the energy minimum)

21
C7H8F2O4
O 0.211 -1.284 -1.000
C 1.162 -0.871 3.264
C -0.879 -0.655 -1.649
H 2.770 -2.100 2.483
H -1.818 -0.868 -1.144
F 0.698 -1.776 4.171
C 0.247 -1.087 0.335
C -1.655 2.852 -2.364
H -0.823 3.119 -3.010
C 1.469 -1.706 0.896
F 2.086 -0.108 3.910
H -0.906 -1.055 -2.658
H 2.070 -2.261 0.191
O -0.619 -0.506 0.938
C 1.857 -1.610 2.168
H -1.507 3.297 -1.384
C -0.673 0.845 -1.708
O 0.315 1.421 -1.346
O -1.749 1.425 -2.246
H 0.341 -0.241 2.947
H -2.596 3.170 -2.795

Rotational constants (GHz): 1.723, 0.323, 0.301